Geometry and vibrations, calculated (isolated molecules, Å, at the energy minimum)

NS(=O)(=O)[C@@H](/C=N\O)Oc1ccccc1, C8H10N2O4S:

25
NS(=O)(=O)[C@@H](/C=N\O)Oc1ccccc1 C8H10N2O4S
N 1.351 0.215 -3.195
S 2.143 -0.610 -2.042
O 2.277 -1.951 -2.498
O 3.256 0.181 -1.645
C 1.011 -0.673 -0.634
C 1.739 -1.266 0.536
N 1.523 -2.405 1.067
O 0.490 -3.094 0.428
O 0.644 0.664 -0.392
C -0.469 0.883 0.387
C -0.826 2.220 0.542
C -1.938 2.548 1.299
C -2.697 1.550 1.906
C -2.327 0.223 1.749
C -1.210 -0.127 0.990
H 0.581 -0.290 -3.605
H 1.142 1.169 -2.940
H 0.166 -1.287 -0.943
H 2.528 -0.678 0.984
H 0.460 -3.919 0.918
H -0.222 2.980 0.067
H -2.214 3.587 1.415
H -3.564 1.807 2.496
H -2.904 -0.560 2.220
H -0.938 -1.167 0.891

Vibrational wavenumbers, cm⁻¹: 32, 53, 56, 66, 96, 158, 199, 209, 232, 266, 275, 343, 375, 404, 420, 456, 492, 507, 512, 529, 552, 592, 621, 644, 687, 704, 764, 812, 840, 864, 896, 907, 916, 942, 983, 1001, 1015, 1047, 1080, 1095, 1109, 1117, 1172, 1201, 1212, 1257, 1265, 1310, 1328, 1342, 1366, 1403, 1441, 1493, 1534, 1590, 1641, 1651, 1702, 3103, 3187, 3194, 3205, 3206, 3210, 3216, 3543, 3665, 3840
Zero-point energy: 491 kJ/mol
Entropy at 298.15 K (vibrations below 60 cm^-1 counted as 60): 501.2 J/(mol K)
Rotational constants (GHz): 0.923, 0.365, 0.291

NS(=O)(=O)[C@@](C=O)(CC[C@H]1CCOC1)c1cc(S)cc2c[nH]cc12, C16H20N2O4S2:

44
NS(=O)(=O)[C@@](C=O)(CC[C@H]1CCOC1)c1cc(S)cc2c[nH]cc12 C16H20N2O4S2
N -1.033 -2.575 -1.749
S 0.406 -2.096 -1.193
O 1.364 -2.327 -2.227
O 0.554 -2.683 0.101
C 0.308 -0.277 -1.008
C 0.164 0.176 -2.468
O -0.902 0.427 -2.976
C -0.934 0.113 -0.193
C -0.824 -0.137 1.323
C -2.082 -0.726 1.972
C -3.398 -0.083 1.490
C -3.982 -1.104 0.492
O -3.028 -2.162 0.380
C -2.318 -2.192 1.621
C 1.581 0.330 -0.455
C 2.578 -0.368 0.170
C 3.759 0.273 0.666
S 4.973 -0.684 1.524
C 3.944 1.621 0.549
C 2.922 2.387 -0.070
C 2.811 3.742 -0.339
N 1.621 3.925 -0.977
C 0.947 2.750 -1.137
C 1.737 1.749 -0.578
H -1.799 -2.500 -1.080
H -1.246 -2.251 -2.681
H 1.107 0.235 -3.030
H -1.108 1.172 -0.378
H -1.788 -0.400 -0.625
H 0.013 -0.801 1.536
H -0.592 0.811 1.811
H -1.979 -0.624 3.053
H -3.226 0.886 1.024
H -4.085 0.067 2.321
H -4.928 -1.513 0.853
H -4.136 -0.695 -0.505
H -2.938 -2.677 2.382
H -1.407 -2.765 1.471
H 2.489 -1.435 0.310
H 4.859 -1.785 0.774
H 4.850 2.090 0.907
H 3.471 4.564 -0.131
H 1.281 4.813 -1.295
H -0.007 2.728 -1.632

Vibrational wavenumbers, cm⁻¹: 28, 42, 52, 78, 84, 98, 108, 113, 120, 123, 138, 147, 170, 193, 206, 223, 234, 248, 277, 297, 312, 321, 343, 365, 367, 370, 409, 433, 468, 477, 501, 521, 570, 578, 584, 616, 630, 645, 671, 676, 688, 696, 720, 754, 756, 775, 780, 795, 834, 862, 871, 875, 902, 909, 915, 933, 935, 948, 971, 983, 997, 1019, 1040, 1050, 1091, 1096, 1101, 1112, 1129, 1135, 1149, 1160, 1175, 1193, 1220, 1234, 1249, 1251, 1260, 1281, 1295, 1301, 1321, 1332, 1349, 1366, 1370, 1376, 1389, 1398, 1399, 1410, 1417, 1442, 1480, 1491, 1499, 1502, 1506, 1522, 1537, 1559, 1587, 1629, 1664, 1758, 2704, 3004, 3007, 3036, 3046, 3068, 3076, 3080, 3098, 3105, 3123, 3141, 3146, 3189, 3217, 3270, 3276, 3388, 3614, 3674
Zero-point energy: 920 kJ/mol
Entropy at 298.15 K (vibrations below 60 cm^-1 counted as 60): 656.8 J/(mol K)
Rotational constants (GHz): 0.299, 0.157, 0.142